## Geometry and vibrations (computed, isolated molecules, Å, at the energy minimum)

### Nc1ccc(/C=C/[C@H]2C[C@H]2F)cc1, C11H12FN

Frequencies (harmonic, cm-1): 21, 58, 68, 104, 180, 185, 275, 277, 291, 352, 387, 414, 416, 473, 522, 547, 602, 637, 654, 732, 762, 797, 823, 828, 837, 858, 871, 904, 951, 970, 982, 1006, 1031, 1038, 1065, 1092, 1128, 1146, 1172, 1176, 1199, 1231, 1245, 1285, 1310, 1327, 1339, 1360, 1390, 1418, 1471, 1492, 1559, 1628, 1656, 1673, 1706, 3135, 3149, 3164, 3167, 3170, 3173, 3184, 3193, 3195, 3247, 3565, 3667
Zero-point energy: 538 kJ/mol
Entropy at 298.15 K (vibrations below 60 cm^-1 counted as 60): 455.9 J/(mol K)
Rotational constants (GHz): 2.594, 0.286, 0.266

25
Nc1ccc(/C=C/[C@H]2C[C@H]2F)cc1
C 1.0101 -1.3394 -0.3228
H -0.1792 -1.5383 1.3784
C -1.7002 0.6094 1.3348
H 1.8927 -4.5253 -1.4147
C 1.9890 -3.4512 -1.4472
C -0.2463 1.4250 -0.3759
N -2.7662 4.0175 0.3852
C -0.9439 2.6201 -0.4001
H -2.0044 -0.1729 2.0186
C -2.4057 1.8045 1.3185
H -0.6398 3.4074 -1.0781
H -2.2364 4.8078 0.0574
H -3.2624 4.2408 1.2318
H -3.2492 1.9441 1.9821
H 1.2950 -0.7363 -1.1765
H 1.4334 -3.2047 0.6996
C -2.0343 2.8291 0.4497
C 3.0843 -2.8052 -0.6876
H 3.7930 -3.3920 -0.1236
C -0.6113 0.3871 0.4894
H 0.6043 1.3061 -1.0329
C 0.0933 -0.8956 0.5464
F 3.6800 -1.7150 -1.2603
H 1.7225 -2.9814 -2.3823
C 1.6815 -2.6415 -0.1898

### Nc1ccc(/C=C/[C@H]2C[C@@H]2F)cc1, C11H12FN

Frequencies (harmonic, cm-1): 23, 51, 62, 101, 174, 202, 252, 284, 312, 358, 389, 414, 422, 451, 489, 520, 596, 622, 653, 728, 790, 800, 823, 828, 850, 866, 902, 935, 951, 970, 979, 989, 1031, 1054, 1087, 1093, 1107, 1112, 1146, 1187, 1199, 1233, 1236, 1302, 1313, 1332, 1344, 1353, 1361, 1426, 1471, 1497, 1559, 1627, 1656, 1673, 1704, 3144, 3150, 3157, 3160, 3167, 3170, 3183, 3193, 3194, 3251, 3567, 3671
Zero-point energy: 538 kJ/mol
Entropy at 298.15 K (vibrations below 60 cm^-1 counted as 60): 456.7 J/(mol K)
Rotational constants (GHz): 3.222, 0.264, 0.250

25
Nc1ccc(/C=C/[C@H]2C[C@@H]2F)cc1
H 0.6910 1.9097 0.5105
C 1.8716 -3.2511 1.1101
H 1.2791 -3.3861 0.2188
N -2.9090 3.4656 -1.7973
C 1.1798 -0.7222 1.2430
H -3.4860 3.2154 -2.5826
C -2.5142 1.0941 -1.4649
C 1.9281 -1.8857 1.7664
H 2.0702 -1.9123 2.8394
H 1.5203 0.2459 1.5944
H -2.0772 -0.9550 -1.0514
F 4.1917 -2.8244 1.7310
H 3.3794 -1.9699 0.0710
H -0.1902 -1.7800 0.0808
C -1.7569 0.0701 -0.9141
C -2.1250 2.4229 -1.3021
C -0.2112 1.6636 -0.0323
C -0.5952 0.3259 -0.1822
H -0.6427 3.7187 -0.4428
H -3.4142 0.8634 -2.0204
H -2.4051 4.3196 -1.9687
C 0.1533 -0.7973 0.3871
H 1.9220 -4.1015 1.7720
C -0.9600 2.6923 -0.5768
C 3.1005 -2.4218 1.0111

### Nc1ccc(/C=C\[C@H]2C[C@@H]2F)cc1, C11H12FN

Frequencies (harmonic, cm-1): 25, 41, 80, 147, 156, 228, 275, 284, 307, 383, 401, 418, 427, 463, 489, 555, 615, 640, 673, 716, 747, 776, 829, 835, 841, 857, 871, 932, 959, 977, 983, 1004, 1032, 1037, 1086, 1092, 1104, 1133, 1147, 1185, 1201, 1223, 1234, 1270, 1309, 1316, 1336, 1358, 1406, 1451, 1470, 1495, 1559, 1623, 1655, 1673, 1687, 3140, 3146, 3161, 3168, 3172, 3177, 3184, 3193, 3202, 3246, 3568, 3671
Zero-point energy: 539 kJ/mol
Entropy at 298.15 K (vibrations below 60 cm^-1 counted as 60): 449.8 J/(mol K)
Rotational constants (GHz): 1.645, 0.391, 0.328

25
Nc1ccc(/C=C\[C@H]2C[C@@H]2F)cc1
C 0.1942 0.9086 0.2165
H -1.5550 -2.7847 1.0471
C 2.9585 0.8143 0.3954
C 2.3451 1.9743 -0.0825
C -3.0381 -2.0773 -1.1429
C 0.0404 -1.4513 1.0946
H 0.4579 2.9062 -0.5077
H -3.7457 -0.8912 0.6165
H 2.6308 3.9395 -0.5002
C -1.8708 -1.3157 -0.5341
C -3.2795 -0.8452 -0.3564
H -3.1626 -2.0005 -2.2117
H -0.8834 0.9808 0.1777
H 4.0204 3.1202 -0.0989
C -1.1259 -1.8947 0.6000
H 0.4988 -2.0409 1.8807
C 2.1941 -0.2774 0.7746
H 4.0377 0.7709 0.4680
C 0.7985 -0.2668 0.6768
H -3.3139 -3.0240 -0.7012
F -3.6514 0.2788 -1.0438
H 2.6892 -1.1643 1.1489
H -1.3013 -0.7230 -1.2365
N 3.1102 3.0552 -0.5225
C 0.9518 2.0084 -0.1585